## Vibrations (calculated, isolated molecules, harmonic)

### CCO[C@H]1CCCC[C@@]1(F)CN, C9H18FNO

Vibrational wavenumbers, cm⁻¹: 48, 49, 93, 113, 152, 184, 199, 251, 280, 286, 299, 337, 354, 368, 390, 466, 500, 519, 592, 648, 753, 804, 825, 840, 859, 881, 888, 924, 941, 972, 1004, 1031, 1069, 1085, 1098, 1127, 1140, 1152, 1179, 1182, 1189, 1197, 1230, 1265, 1289, 1307, 1317, 1360, 1368, 1372, 1390, 1396, 1403, 1406, 1410, 1426, 1443, 1471, 1484, 1489, 1493, 1494, 1506, 1509, 1534, 1662, 2988, 2995, 3032, 3034, 3041, 3043, 3049, 3051, 3054, 3082, 3086, 3093, 3097, 3120, 3130, 3134, 3507, 3596
Zero-point energy: 708 kJ/mol
Entropy at 298.15 K (vibrations below 60 cm^-1 counted as 60): 465.7 J/(mol K)
Rotational constants (GHz): 1.066, 0.829, 0.573

### CC(C)(C)[C@@H]1CC[C@@H](Oc2ccccc2)CC1, C16H24O

Vibrational wavenumbers, cm⁻¹: 21, 29, 44, 78, 117, 172, 206, 217, 233, 246, 251, 269, 276, 316, 324, 349, 377, 392, 420, 440, 452, 473, 478, 514, 526, 593, 603, 628, 704, 764, 768, 800, 820, 834, 837, 892, 899, 918, 944, 950, 954, 957, 978, 987, 995, 1009, 1016, 1035, 1046, 1049, 1060, 1082, 1093, 1108, 1128, 1147, 1170, 1174, 1194, 1226, 1242, 1265, 1275, 1278, 1280, 1301, 1329, 1332, 1342, 1348, 1354, 1362, 1383, 1396, 1401, 1403, 1406, 1419, 1430, 1486, 1490, 1491, 1492, 1495, 1498, 1501, 1513, 1514, 1518, 1528, 1532, 1635, 1652, 2977, 3007, 3022, 3025, 3026, 3028, 3035, 3035, 3040, 3091, 3093, 3094, 3095, 3096, 3100, 3104, 3114, 3117, 3118, 3182, 3188, 3203, 3211, 3220
Zero-point energy: 967 kJ/mol
Entropy at 298.15 K (vibrations below 60 cm^-1 counted as 60): 533.5 J/(mol K)
Rotational constants (GHz): 1.419, 0.183, 0.174